**Bonds broken and formed, computed (gas phase, 298.15 K, bond dissociation enthalpies in kJ/mol, machine-learned potential, ±2 kJ/mol)**

NCCCCCc1ccccc1 + hydrogen peroxide, OO -> NCC(O)CCCc1ccccc1 + water, O
Broken: C-H in NCCCCCc1ccccc1 416, O-O in hydrogen peroxide, OO 210
Formed: C-O in NCC(O)CCCc1ccccc1 415, H-O in water, O 496
ΔH = 626 - 911 = -285 kJ/mol

C=Cc1cc(F)ccc1N + hydrogen sulfide, S -> C=CS + Nc1ccc(F)cc1
Broken: C-C in C=Cc1cc(F)ccc1N 487, S-H in hydrogen sulfide, S 380
Formed: C-S in C=CS 361, C-H in Nc1ccc(F)cc1 475
ΔH = 867 - 836 = 31 kJ/mol

CSc1cccc(S(=O)(=O)NCCN)c1 + hydrogen sulfide, S -> NCCNS(=O)(=O)c1cccc(S)c1 + methanethiol, CS
Broken: C-S in CSc1cccc(S(=O)(=O)NCCN)c1 360, S-H in hydrogen sulfide, S 380
Formed: C-S in NCCNS(=O)(=O)c1cccc(S)c1 367, S-H in methanethiol, CS 360
ΔH = 740 - 727 = 13 kJ/mol

CC(C#N)CCO + ammonia, N -> CC(N)C#N + ethanol, CCO
Broken: C-C in CC(C#N)CCO 346, N-H in ammonia, N 449
Formed: C-N in CC(N)C#N 325, C-H in ethanol, CCO 426
ΔH = 795 - 751 = 44 kJ/mol

c1nnc2c(n1)SC1CCNC1C2 + hydrogen chloride, Cl -> Clc1nnc2c(n1)SC1CCNC1C2 + hydrogen, [H][H]
Broken: C-H in c1nnc2c(n1)SC1CCNC1C2 461, Cl-H in hydrogen chloride, Cl 431
Formed: C-Cl in Clc1nnc2c(n1)SC1CCNC1C2 392, H-H in hydrogen, [H][H] 435
ΔH = 892 - 827 = 65 kJ/mol